**Conformers of CN(C)c1cc(CN)c(C(N)=O)c([N+](=O)[O-])c1 (calculated, gas phase, atoms numbered as in the SMILES, hydrogens last, ±0.1 kcal/mol)**

{"conformer": "1", "shape": "C1-N2-C4-C5 15°; C5-C6-C7-N8 101°; C6-C7-N8-H27 -174°; C6-C9-C10-N11 54°; C9-C10-N11-H29 -177°; hydrogen bond N11-H···N8 2.05 Å", "energy_above_the_lowest_kcal_per_mol": 0.00}
{"conformer": "2", "shape": "C1-N2-C4-C5 -17°; C5-C6-C7-N8 89°; C6-C7-N8-H27 68°; C6-C9-C10-N11 -109°; C9-C10-N11-H29 -169°; hydrogen bond N8-H···O12 2.29 Å", "energy_above_the_lowest_kcal_per_mol": 0.67}
{"conformer": "3", "shape": "C1-N2-C4-C5 -166°; C5-C6-C7-N8 86°; C6-C7-N8-H27 -173°; C6-C9-C10-N11 -132°; C9-C10-N11-H29 -174°; hydrogen bond N8-H···O12 2.24 Å; hydrogen bond N11-H···O15 2.05 Å", "energy_above_the_lowest_kcal_per_mol": 1.52}
{"conformer": "4", "shape": "C1-N2-C4-C5 -168°; C5-C6-C7-N8 17°; C6-C7-N8-H27 75°; C6-C9-C10-N11 133°; C9-C10-N11-H29 9°; hydrogen bond N11-H···O15 2.05 Å", "energy_above_the_lowest_kcal_per_mol": 2.46}
{"conformer": "5", "shape": "C1-N2-C4-C5 16°; C5-C6-C7-N8 122°; C6-C7-N8-H27 76°; C6-C9-C10-N11 132°; C9-C10-N11-H29 173°; hydrogen bond N11-H···O15 2.02 Å", "energy_above_the_lowest_kcal_per_mol": 2.64}